# Calculated electron affinities of radicals (gas phase, 298.15 K, ±0.4 kcal/mol)

radical,anion,electron affinity (kcal/mol)
ClC1=CN=C[N]1,Clc1cnc[n-]1,66.7